# Conformers of CS[C@H]1C(=O)NC(=O)[C@H]1[S@@](C)=O, calculated (gas phase, atoms numbered as in the SMILES, hydrogens last, ±0.004 eV)

conformer	shape	relative energy (eV)
1	C1-S2-C3-C4 -33°; C7-C9-S10-C11 -66°	0.000
2	C1-S2-C3-C4 71°; C7-C9-S10-C11 -71°	0.040
3	C1-S2-C3-C4 173°; C7-C9-S10-C11 -67°	0.059
4	C1-S2-C3-C4 168°; C7-C9-S10-C11 66°	0.193
5	C1-S2-C3-C4 145°; C7-C9-S10-C11 50°	0.216